## Reaction enthalpies from bond strengths (calculated, gas phase, 298.15 K, bond dissociation enthalpies in kcal/mol, machine-learned potential, ±0.5 kcal/mol)

CC#CCC(O)CO + ClCl → CC#CC(Cl)C(O)CO + Cl: ΔH -26.8 kcal/mol
  broken: C-H in CC#CCC(O)CO 90.3, Cl-Cl in ClCl 57.8
  formed: C-Cl in CC#CC(Cl)C(O)CO 71.9, H-Cl in Cl 103.0

CC(C)(C)C1CC(=O)N([N+](=O)[O-])C1 + Cl → CC(C)(C)C1CC(=O)N(Cl)C1 + O=[NH+][O-]: ΔH 15.5 kcal/mol
  broken: N-N in CC(C)(C)C1CC(=O)N([N+](=O)[O-])C1 46.9, Cl-H in Cl 103.0
  formed: N-Cl in CC(C)(C)C1CC(=O)N(Cl)C1 64.0, N-H in O=[NH+][O-] 70.4

FC(F)C1CCCCC1 + C → CF + FCC1CCCCC1: ΔH 16.4 kcal/mol
  broken: F-C in FC(F)C1CCCCC1 121.5, C-H in C 104.7
  formed: F-C in CF 110.3, C-H in FCC1CCCCC1 99.5

CC(=O)CC(=O)c1cccc(C(C)C)c1 + OO → CC(C)c1cccc(C(=O)CC(=O)O)c1 + CO: ΔH -65.2 kcal/mol
  broken: C-C in CC(=O)CC(=O)c1cccc(C(C)C)c1 86.3, O-O in OO 50.1
  formed: C-O in CC(C)c1cccc(C(=O)CC(=O)O)c1 109.8, C-O in CO 91.8